# Heats of reaction, calculated (isolated molecules, 298.15 K, ±0.6 kcal/mol)

reaction,type,heat of reaction (kcal/mol)
C#Cc1nccc(F)n1 + ClCl ⇌ C#Cc1ncc(Cl)c(F)n1 + Cl,chlorination of the aromatic ring,-25.0
C#Cc1nccc(F)n1 + C ⇌ C#C + Cc1nccc(F)n1,exchange of groups with methane,1.0
C#Cc1nccc(F)n1 + O[N+](=O)[O-] ⇌ C#Cc1ncc([N+](=O)[O-])c(F)n1 + O,nitration of the aromatic ring with nitric acid,-19.4
C#Cc1nccc(F)n1 + O[N+](=O)[O-] ⇌ C#Cc1nc(F)cc([N+](=O)[O-])n1 + O,nitration of the aromatic ring with nitric acid,-24.4
CCNC(=O)COC(C)=O + O ⇌ CC(=O)OCC(=O)O + CCN,hydrolysis of the C(=O)-N bond,8.1
CCNC(=O)COC(C)=O + ClCl ⇌ CC(=O)OCC(=O)NCCCl + Cl,chlorination of a saturated carbon,-29.3
CCNC(=O)COC(C)=O + O ⇌ CC(=O)O + CCNC(=O)CO,hydrolysis of the C(=O)-O bond,1.7
CCNC(=O)COC(C)=O + C ⇌ CC + CCNC(=O)COC=O,exchange of groups with methane,10.6
N#CCNc1cccc(O)c1 + ClCl ⇌ N#CCNc1cccc(O)c1Cl + Cl,chlorination of the aromatic ring,-30.8
N#CCNc1cccc(O)c1 + C ⇌ CC#N + CNc1cccc(O)c1,exchange of groups with methane,-0.4
N#CCNc1cccc(O)c1 + C ⇌ C#N + CCNc1cccc(O)c1,exchange of groups with methane,5.7
N#CCNc1cccc(O)c1 + ClCl ⇌ N#CC(Cl)Nc1cccc(O)c1 + Cl,chlorination of a saturated carbon,-26.0
O=C(OC[SiH3])OCCCO + C ⇌ CCO + CCOC(=O)OC[SiH3],exchange of groups with methane,5.0
O=C(OC[SiH3])OCCCO ⇌ C=CCOC(=O)OC[SiH3] + O,loss of water,12.5
O=C(OC[SiH3])OCCCO ⇌ O=CCCOC(=O)OC[SiH3] + [H][H],loss of hydrogen from the alcohol,20.0
O=C(OC[SiH3])OCCCO + C ⇌ CCCOC(=O)OC[SiH3] + CO,exchange of groups with methane,8.1